Calculated positions (Å) and forces (eV/Å, ±0.009), distorted molecules. Atoms in the order of the SMILES, hydrogens last

CC#CC[C@@H](CC=O)c1ccncc1:

Energy above the relaxed shape: 2.341 eV

27
positions, forces
C 3.308 1.081 1.678 3.127 1.958 1.242
C 1.903 0.890 1.655 -4.961 -1.507 -0.544
C 0.681 0.594 1.601 4.886 1.912 0.081
C -0.762 0.458 1.506 1.798 -1.421 1.040
C -1.227 0.339 0.103 -1.483 -1.462 -0.436
C -0.950 1.486 -0.725 0.329 3.951 -1.521
C -1.697 2.785 -0.353 -3.155 -0.750 2.882
O -2.611 2.766 0.564 3.679 0.534 -3.720
C -0.761 -0.870 -0.581 -0.074 -5.537 -1.122
C -1.618 -2.155 -0.680 -0.391 5.969 2.290
C -1.066 -3.240 -1.206 -1.053 -3.840 -1.423
N 0.162 -3.377 -1.771 -1.641 0.209 0.567
C 0.825 -2.256 -1.730 5.433 -2.277 -1.743
C 0.534 -1.087 -1.131 -5.733 -0.524 1.472
H 3.603 2.162 1.931 -0.784 -1.220 -0.193
H 3.898 0.941 0.769 -0.686 -0.439 -0.291
H 3.862 0.517 2.462 -0.734 0.035 -0.435
H -1.231 1.289 1.954 -0.667 0.772 0.772
H -0.893 -0.471 2.084 -0.980 0.298 -0.257
H -2.289 0.267 0.174 -1.023 -0.208 0.065
H 0.096 1.742 -0.674 0.706 0.215 0.067
H -1.104 1.399 -1.821 -0.233 -0.477 0.549
H -1.468 3.724 -0.959 -0.292 -0.990 0.827
H -2.687 -2.083 -0.249 1.901 -0.448 -0.868
H -1.736 -4.145 -1.278 0.973 0.831 0.144
H 1.938 -2.426 -2.138 -2.421 0.839 0.682
H 1.125 -0.309 -1.137 3.477 3.576 -0.127

N=C(Cc1ccc(F)cc1)c1ccc(Cl)cc1:

Energy above the relaxed shape: 8.045 eV

28
positions, forces
N -1.049 0.115 -1.271 -8.739 0.918 -0.754
C -0.062 0.065 -0.613 8.398 0.175 -4.882
C 0.266 -0.148 0.660 1.477 -0.127 10.349
C -1.004 -0.079 1.484 -0.623 -4.932 1.886
C -1.705 -1.303 1.905 -1.232 -5.636 -2.166
C -3.144 -1.593 2.529 10.824 10.990 -4.376
C -3.404 -0.291 2.890 -8.113 -8.886 3.066
F -4.613 -0.322 3.581 -0.277 1.145 0.157
C -2.830 0.787 2.749 5.193 12.181 -0.929
C -1.541 0.977 2.089 -3.410 0.589 1.096
C 1.226 0.106 -1.463 -1.599 0.053 0.454
C 2.506 0.037 -1.054 -2.260 -1.256 9.146
C 3.617 0.129 -1.652 6.613 0.231 -8.209
C 3.508 0.210 -3.149 -2.830 1.232 1.685
Cl 4.864 0.292 -4.168 0.462 -0.067 -0.088
C 2.168 0.443 -3.690 4.902 -0.716 0.402
C 1.159 0.339 -2.754 -4.576 1.289 -7.324
H -1.876 0.160 -0.549 1.237 -0.379 -1.910
H 0.892 -1.136 0.856 -1.487 1.943 -0.527
H 0.885 0.713 1.275 -0.823 -1.826 -2.279
H -1.251 -2.393 1.477 -0.837 3.156 1.111
H -3.425 -2.464 2.679 -3.024 -7.614 1.577
H -3.283 1.853 3.109 0.759 -3.178 -0.618
H -1.226 1.971 2.013 0.758 1.225 -0.178
H 2.635 -0.133 0.072 -0.167 0.351 -1.317
H 4.696 0.104 -1.360 -1.480 -0.139 0.634
H 2.147 0.676 -4.794 -0.677 -0.417 1.540
H 0.166 0.475 -3.411 1.532 -0.308 2.455

CC(=O)NN(C(=O)O)[C@@H]1CO1:

Energy above the relaxed shape: 9.662 eV

19
positions, forces
C -1.032 -0.640 -2.532 -15.500 9.675 -1.883
C -0.210 -0.343 -1.632 -10.176 5.220 11.959
O 0.810 -0.518 -1.500 25.909 -4.551 -2.333
N -0.585 -0.044 -0.165 -8.016 -0.368 -1.835
N 0.100 0.626 0.819 -3.621 -3.690 -6.454
C 0.367 1.815 0.443 6.527 -2.340 10.517
O 0.022 2.510 -0.314 -6.152 7.763 -12.410
O 1.178 2.288 1.370 3.980 4.074 1.810
C 0.619 -0.237 1.641 0.692 -5.184 5.552
C 0.496 -1.788 1.637 -3.004 3.077 -1.542
O -0.385 -0.892 2.520 1.348 -1.209 -1.630
H -2.292 -0.714 -2.101 3.919 0.010 -1.161
H -0.874 -1.306 -3.118 2.199 -7.857 -7.014
H -1.149 0.511 -3.103 0.194 -3.285 0.957
H -1.510 0.315 -0.296 -1.039 0.480 1.401
H 1.480 3.227 1.027 -1.044 -2.869 1.195
H 1.299 0.183 2.301 1.732 0.561 0.664
H 1.140 -2.409 2.213 0.557 -0.228 0.106
H -0.116 -2.206 0.726 1.495 0.720 2.099

C=C[C@@H](CF)OC(=O)CCC(=O)O:

Energy above the relaxed shape: 4.590 eV

24
positions, forces
C 3.209 -1.743 -0.210 -4.416 4.505 0.284
C 2.394 -1.448 -1.323 7.698 -5.626 3.228
C 1.251 -0.790 -1.404 -7.800 1.942 2.372
C -0.097 -1.714 -1.764 2.442 0.661 4.794
F 0.028 -2.317 -2.897 0.406 -1.121 -3.542
O 0.943 -0.209 0.056 0.022 -0.682 -3.726
C 0.121 0.838 -0.050 0.537 -0.300 2.837
O -0.344 1.357 -1.011 -0.210 0.192 -1.300
C -0.092 1.332 1.364 -4.857 0.357 -2.112
C -1.509 2.045 1.503 5.895 0.687 -4.062
C -2.506 1.183 1.286 -9.010 -10.234 -3.997
O -2.508 -0.079 0.854 1.617 5.624 2.297
O -3.845 1.642 1.320 8.630 8.923 3.420
H 4.144 -2.154 -0.245 1.854 -1.575 -0.476
H 2.972 -1.144 0.764 0.517 -1.302 -1.819
H 2.606 -2.154 -2.093 0.219 0.119 -1.271
H 1.223 0.012 -2.071 0.065 1.497 -0.935
H -0.984 -1.116 -1.700 -0.346 0.366 0.045
H -0.030 -2.513 -0.977 -0.561 0.889 -0.281
H -0.037 0.629 2.100 0.114 -2.418 1.472
H 0.563 2.022 1.628 3.316 3.241 0.675
H -1.621 2.830 0.742 0.182 -0.189 -0.165
H -1.552 2.549 2.333 -0.467 2.522 4.950
H -4.357 1.018 1.109 -5.848 -8.077 -2.686

N=C(CB(O)O)C(F)(F)F:

Energy above the relaxed shape: 6.205 eV

15
positions, forces
N 0.081 -0.820 1.275 -13.463 -14.652 21.237
C 0.445 -0.214 0.499 14.566 13.100 -20.446
C -0.169 0.320 -0.677 0.956 2.235 -3.714
B -1.743 0.184 -0.528 3.009 6.601 -10.727
O -2.429 -0.286 0.334 -2.324 -4.529 9.105
O -2.432 0.971 -1.704 -0.083 -2.411 3.080
C 2.102 -0.253 0.512 0.186 3.625 -3.230
F 2.556 1.093 0.501 -0.228 -2.585 0.148
F 2.502 -0.811 1.646 0.795 -0.151 -1.455
F 2.634 -0.815 -0.755 -1.015 0.848 4.021
H 0.664 -1.020 2.033 0.683 -1.208 1.170
H 0.140 1.531 -0.752 -0.856 -3.300 -0.056
H 0.324 -0.244 -1.733 -1.528 1.782 3.206
H -1.704 -0.587 1.091 -2.136 0.259 -1.888
H -3.402 0.825 -1.529 1.440 0.387 -0.452

CC(C)(C)CC(=N)OC(F)(F)F:

Energy above the relaxed shape: 1.829 eV

24
positions, forces
C 2.282 0.944 -0.335 4.832 -1.006 -1.322
C 0.941 0.641 0.077 -3.060 0.862 -1.928
C 0.191 2.041 0.103 -1.814 -3.128 -2.599
C 0.804 -0.059 1.388 1.526 6.513 1.459
C 0.353 -0.306 -1.041 -3.790 3.910 -0.583
C -1.126 -0.702 -0.787 -0.458 2.310 -0.787
N -2.214 -0.033 -1.086 1.617 -5.284 2.981
O -1.114 -1.878 -0.036 0.810 1.420 -1.152
C -2.258 -2.361 0.357 -2.283 -0.329 3.309
F -3.113 -2.635 -0.601 0.231 -0.382 0.190
F -2.924 -1.497 1.253 1.082 -1.356 -1.410
F -1.950 -3.470 1.091 -0.746 0.885 -1.045
H 2.503 1.351 -1.382 -1.019 -0.186 1.415
H 2.828 1.566 0.391 -0.263 0.030 -0.219
H 2.882 -0.020 -0.371 -0.411 0.832 0.189
H 0.631 2.644 0.790 1.154 1.752 2.106
H 0.220 2.534 -0.895 0.134 -0.418 0.608
H -0.869 1.843 0.334 0.347 0.427 0.143
H -0.197 -0.100 1.630 -1.940 -0.556 0.887
H 1.357 0.676 2.160 -1.435 -1.410 -1.221
H 1.344 -0.876 1.479 2.028 -4.323 0.103
H 0.902 -1.134 -1.149 2.179 -3.159 -0.169
H 0.328 0.217 -2.041 0.239 -0.305 1.029
H -2.011 0.703 -1.645 1.043 2.901 -1.983